Conformers (computed, isolated molecules, atoms numbered as in the SMILES, hydrogens last, machine-learned potential, ±0.4 kJ/mol)

**COC(=O)NS(=O)(=O)c1cccnc1NC1(S)CCC1**

conformer: shape, ΔE (kJ/mol)
- 1: C1-O2-C3-O4 -2°; O2-C3-N5-S6 -11°; C3-N5-S6-O7 -179°; N5-S6-C9-C10 75°; N13-C14-N15-C16 -2°; hydrogen bond N15-H···O8 1.94 Å, 0.0
- 2: C1-O2-C3-O4 0°; O2-C3-N5-S6 -176°; C3-N5-S6-O7 175°; N5-S6-C9-C10 -102°; N13-C14-N15-C16 -8°; hydrogen bond N15-H···O7 2.01 Å, 1.0
- 3: C1-O2-C3-O4 0°; O2-C3-N5-S6 -177°; C3-N5-S6-O7 -179°; N5-S6-C9-C10 -82°; N13-C14-N15-C16 9°; hydrogen bond N15-H···O8 1.97 Å, 2.8
- 4: C1-O2-C3-O4 -1°; O2-C3-N5-S6 -1°; C3-N5-S6-O7 -52°; N5-S6-C9-C10 -108°; N13-C14-N15-C16 -6°; hydrogen bond N15-H···O8 2.05 Å, 3.7
- 5: C1-O2-C3-O4 0°; O2-C3-N5-S6 179°; C3-N5-S6-O7 55°; N5-S6-C9-C10 105°; N13-C14-N15-C16 1°; hydrogen bond N15-H···O8 2.01 Å, 11.7

**COC(=O)Nc1cccc(SC)c1O**

- 1: C1-O2-C3-O4 0°; O2-C3-N5-C6 179°; C3-N5-C6-C7 0°; C9-C10-S11-C12 90°; C10-C13-O14-H25 -6°, 0.0
- 2: C1-O2-C3-O4 0°; O2-C3-N5-C6 -1°; C3-N5-C6-C7 2°; C9-C10-S11-C12 -93°; C10-C13-O14-H25 7°, 11.6

**COC(=O)Nc1ccnc(Cc2ccc[nH]2)c1**

- 1: C1-O2-C3-O4 0°; O2-C3-N5-C6 180°; C3-N5-C6-C7 -1°; N9-C10-C11-C12 -65°; C10-C11-C12-C13 -130°; hydrogen bond N16-H···N9 2.28 Å, 0.0
- 2: C1-O2-C3-O4 0°; O2-C3-N5-C6 -178°; C3-N5-C6-C7 -1°; N9-C10-C11-C12 66°; C10-C11-C12-C13 129°, 0.1
- 3: C1-O2-C3-O4 -1°; O2-C3-N5-C6 180°; C3-N5-C6-C7 -179°; N9-C10-C11-C12 -65°; C10-C11-C12-C13 -128°, 0.8
- 4: C1-O2-C3-O4 0°; O2-C3-N5-C6 -179°; C3-N5-C6-C7 180°; N9-C10-C11-C12 -66°; C10-C11-C12-C13 -128°, 0.8

**COC(=O)Nc1cnnn1CSc1ccc(N)c([N+](=O)[O-])n1**

- 1: C1-O2-C3-O4 -4°; O2-C3-N5-C6 173°; C3-N5-C6-C7 6°; N9-N10-C11-S12 -91°; N10-C11-S12-C13 -100°; hydrogen bond N5-H···N22 1.99 Å; hydrogen bond N17-H···O21 1.96 Å, 0.0
- 2: C1-O2-C3-O4 -3°; O2-C3-N5-C6 172°; C3-N5-C6-C7 10°; N9-N10-C11-S12 -92°; N10-C11-S12-C13 -101°; hydrogen bond N5-H···N22 1.98 Å; hydrogen bond N17-H···O21 1.95 Å, 0.3
- 3: C1-O2-C3-O4 -2°; O2-C3-N5-C6 -15°; C3-N5-C6-C7 35°; N9-N10-C11-S12 -94°; N10-C11-S12-C13 -98°; hydrogen bond N5-H···O21 2.28 Å; hydrogen bond N5-H···N22 2.08 Å; hydrogen bond N17-H···O20 1.95 Å, 5.8
- 4: C1-O2-C3-O4 1°; O2-C3-N5-C6 178°; C3-N5-C6-C7 -26°; N9-N10-C11-S12 -60°; N10-C11-S12-C13 -75°; hydrogen bond N5-H···O21 2.04 Å; hydrogen bond N17-H···O20 1.94 Å, 10.5
- 5: C1-O2-C3-O4 5°; O2-C3-N5-C6 165°; C3-N5-C6-C7 5°; N9-N10-C11-S12 -114°; N10-C11-S12-C13 31°; hydrogen bond N17-H···O21 1.94 Å, 18.3

**COC(=O)Nc1conn1**

- 1: C1-O2-C3-O4 0°; O2-C3-N5-C6 -179°; C3-N5-C6-C7 -1°, 0.0
- 2: C1-O2-C3-O4 0°; O2-C3-N5-C6 1°; C3-N5-C6-C7 0°, 10.2
- 3: C1-O2-C3-O4 -180°; O2-C3-N5-C6 179°; C3-N5-C6-C7 2°, 31.5

15
COC(=O)Nc1conn1 conformer 1, 0.0 kJ/mol
C -0.733 -0.524 2.900
O -0.784 -0.968 1.539
C -0.187 -0.137 0.675
O 0.355 0.904 0.962
N -0.279 -0.634 -0.591
C 0.264 0.020 -1.680
C 0.941 1.186 -1.812
O 1.231 1.326 -3.116
N 0.710 0.212 -3.778
N 0.152 -0.536 -2.926
H -1.268 -1.277 3.467
H 0.298 -0.451 3.234
H -1.214 0.445 2.998
H -0.744 -1.510 -0.747
H 1.258 1.945 -1.126

15
COC(=O)Nc1conn1 conformer 2, 10.2 kJ/mol
C 1.849 0.144 1.780
O 0.815 0.030 0.793
C 0.624 1.152 0.084
O 1.239 2.178 0.229
N -0.369 0.988 -0.841
C -1.131 -0.142 -1.070
C -1.183 -1.381 -0.526
O -2.145 -2.062 -1.172
N -2.685 -1.202 -2.130
N -2.084 -0.094 -2.056
H 1.891 -0.824 2.265
H 2.796 0.379 1.304
H 1.601 0.923 2.495
H -0.570 1.792 -1.409
H -0.648 -1.881 0.254

15
COC(=O)Nc1conn1 conformer 3, 31.5 kJ/mol
C 2.629 -0.551 -0.366
O 2.111 0.217 0.715
C 0.791 0.446 0.810
O 0.339 1.100 1.713
N 0.006 -0.101 -0.172
C -1.370 0.056 -0.162
C -2.224 0.717 0.657
O -3.461 0.517 0.175
N -3.340 -0.285 -0.962
N -2.115 -0.543 -1.141
H 2.419 -0.074 -1.324
H 2.237 -1.569 -0.349
H 3.701 -0.583 -0.214
H 0.378 -0.661 -0.916
H -2.101 1.313 1.537

**COC(=O)Nc1nc([C@H](Br)C(=O)OCC(=O)[C@H]2CS2)nn1C(N)=O**

- 1: C1-O2-C3-O4 0°; O2-C3-N5-C6 180°; C3-N5-C6-N7 -3°; N7-C8-C9-Br10 -72°; C8-C9-C11-O12 104°; hydrogen bond N5-H···O24 1.97 Å; hydrogen bond N23-H···O16 2.13 Å, 0.0
- 2: C1-O2-C3-O4 0°; O2-C3-N5-C6 1°; C3-N5-C6-N7 2°; N7-C8-C9-Br10 -78°; C8-C9-C11-O12 -98°; hydrogen bond N5-H···O24 1.94 Å, 11.8
- 3: C1-O2-C3-O4 0°; O2-C3-N5-C6 -178°; C3-N5-C6-N7 6°; N7-C8-C9-Br10 91°; C8-C9-C11-O12 -86°; hydrogen bond N5-H···O24 1.97 Å, 12.0
- 4: C1-O2-C3-O4 0°; O2-C3-N5-C6 -179°; C3-N5-C6-N7 0°; N7-C8-C9-Br10 -143°; C8-C9-C11-O12 -116°; hydrogen bond N5-H···O24 1.96 Å, 18.7
- 5: C1-O2-C3-O4 0°; O2-C3-N5-C6 -180°; C3-N5-C6-N7 1°; N7-C8-C9-Br10 -105°; C8-C9-C11-O12 37°; hydrogen bond N5-H···O24 1.97 Å, 21.2